Effects of one substituent, calculated (isolated molecules, 298.15 K, ±0.02 eV)

Bond dissociation enthalpy:

{"substituent": "methoxy", "molecule": "COCC(=O)C(O)OC(F)(F)F", "product": "COC[C]=O + O[CH]OC(F)(F)F", "bond_dissociation_enthalpy_ev": 3.558}
{"substituent": "cyanomethyl", "molecule": "N#CCCC(=O)C(O)OC(F)(F)F", "product": "N#CCC[C]=O + O[CH]OC(F)(F)F", "bond_dissociation_enthalpy_ev": 3.573}
{"substituent": "H", "molecule": "CC(=O)C(O)OC(F)(F)F", "product": "C[C]=O + O[CH]OC(F)(F)F", "bond_dissociation_enthalpy_ev": 3.576}
{"substituent": "methyl", "molecule": "CCC(=O)C(O)OC(F)(F)F", "product": "CC[C]=O + O[CH]OC(F)(F)F", "bond_dissociation_enthalpy_ev": 3.588}
{"substituent": "hydroxy", "molecule": "O=C(CO)C(O)OC(F)(F)F", "product": "O=[C]CO + O[CH]OC(F)(F)F", "bond_dissociation_enthalpy_ev": 3.593}
{"substituent": "2-furyl", "molecule": "O=C(Cc1ccco1)C(O)OC(F)(F)F", "product": "O=[C]Cc1ccco1 + O[CH]OC(F)(F)F", "bond_dissociation_enthalpy_ev": 3.644}

{"substituent": "tert-butyl", "molecule": "CC(C)(C)c1cccc(O)n1", "product": "CC(C)(C)c1c[c]cc(O)n1 + [H]", "bond_dissociation_enthalpy_ev": 4.866}
{"substituent": "ethyl", "molecule": "CCc1cccc(O)n1", "product": "CCc1c[c]cc(O)n1 + [H]", "bond_dissociation_enthalpy_ev": 4.871}
{"substituent": "H", "molecule": "Oc1ccccn1", "product": "Oc1c[c]ccn1 + [H]", "bond_dissociation_enthalpy_ev": 4.877}
{"substituent": "amino", "molecule": "Nc1cccc(O)n1", "product": "Nc1c[c]cc(O)n1 + [H]", "bond_dissociation_enthalpy_ev": 4.877}
{"substituent": "phenyl", "molecule": "Oc1cccc(-c2ccccc2)n1", "product": "Oc1c[c]cc(-c2ccccc2)n1 + [H]", "bond_dissociation_enthalpy_ev": 4.879}
{"substituent": "acetyl", "molecule": "CC(=O)c1cccc(O)n1", "product": "CC(=O)c1c[c]cc(O)n1 + [H]", "bond_dissociation_enthalpy_ev": 4.883}
{"substituent": "bromo", "molecule": "Oc1cccc(Br)n1", "product": "Oc1c[c]cc(Br)n1 + [H]", "bond_dissociation_enthalpy_ev": 4.892}
{"substituent": "hydroxy", "molecule": "Oc1cccc(O)n1", "product": "Oc1c[c]cc(O)n1 + [H]", "bond_dissociation_enthalpy_ev": 4.895}

Deprotonation enthalpy:

{"substituent": "nitro", "molecule": "COC(=O)C(N)C(=O)NC[N+](=O)[O-]", "product": "COC(=O)C(N)C(=O)N[CH-][N+](=O)[O-]", "deprotonation_enthalpy_ev": 14.948}
{"substituent": "formyl", "molecule": "COC(=O)C(N)C(=O)NCC=O", "product": "COC(=O)C(N)C(=O)N[CH-]C=O", "deprotonation_enthalpy_ev": 14.953}
{"substituent": "acetyl", "molecule": "COC(=O)C(N)C(=O)NCC(C)=O", "product": "COC(=O)C(N)C(=O)N[CH-]C(C)=O", "deprotonation_enthalpy_ev": 15.247}
{"substituent": "carboxy", "molecule": "COC(=O)C(N)C(=O)NCC(=O)O", "product": "COC(=O)C(N)C(=O)N[CH-]C(=O)O", "deprotonation_enthalpy_ev": 15.455}
{"substituent": "methoxycarbonyl", "molecule": "COC(=O)CNC(=O)C(N)C(=O)OC", "product": "COC(=O)[CH-]NC(=O)C(N)C(=O)OC", "deprotonation_enthalpy_ev": 15.577}
{"substituent": "methylsulfonyl", "molecule": "COC(=O)C(N)C(=O)NCS(C)(=O)=O", "product": "COC(=O)C(N)C(=O)N[CH-]S(C)(=O)=O", "deprotonation_enthalpy_ev": 15.652}
{"substituent": "cyano", "molecule": "COC(=O)C(N)C(=O)NCC#N", "product": "COC(=O)C(N)C(=O)N[CH-]C#N", "deprotonation_enthalpy_ev": 15.706}
{"substituent": "carbamoyl", "molecule": "COC(=O)C(N)C(=O)NCC(N)=O", "product": "COC(=O)C(N)C(=O)N[CH-]C(N)=O", "deprotonation_enthalpy_ev": 15.745}